Conformers (calculated, gas phase, atoms numbered as in the SMILES, hydrogens last, ±0.004 eV):

c1ccc(/N=N/C2CCCCC2)cc1

conformer: shape, energy above the lowest (eV)
1: C3-C4-N5-N6 -176°; N5-N6-C7-C8 122°; N6 on C7 equatorial, 0.000
2: C3-C4-N5-N6 175°; N5-N6-C7-C8 -120°; N6 on C7 equatorial, 0.058
3: C3-C4-N5-N6 173°; N5-N6-C7-C8 -132°, 0.253
4: C3-C4-N5-N6 -1°; N5-N6-C7-C8 116°, 0.264
5: C3-C4-N5-N6 178°; N5-N6-C7-C8 -115°, 0.278

CC(C)(C)N1CC[C@H](F)C[C@@H]([N+](=O)[O-])S1

1: C1-C2-N5-C6 -164°; C10-C11-N12-O13 -154°, 0.000
2: C1-C2-N5-C6 77°; C10-C11-N12-O13 32°, 0.055
3: C1-C2-N5-C6 42°; C10-C11-N12-O13 -172°, 0.134
4: C1-C2-N5-C6 169°; C10-C11-N12-O13 -107°, 0.234

OOC/C=C\C1CC1

1: H9-O1-O2-C3 83°; O1-O2-C3-C4 -71°; O2-C3-C4-C5 104°; C4-C5-C6-C7 144°, 0.000
2: H9-O1-O2-C3 -92°; O1-O2-C3-C4 68°; O2-C3-C4-C5 16°; C4-C5-C6-C7 166°, 0.041
3: H9-O1-O2-C3 89°; O1-O2-C3-C4 -64°; O2-C3-C4-C5 -61°; C4-C5-C6-C7 145°, 0.042
4: H9-O1-O2-C3 100°; O1-O2-C3-C4 -71°; O2-C3-C4-C5 128°; C4-C5-C6-C7 -52°, 0.092
5: H9-O1-O2-C3 117°; O1-O2-C3-C4 171°; O2-C3-C4-C5 106°; C4-C5-C6-C7 -115°, 0.118

O=C/C=C/c1ccc(F)cc1

1: O1-C2-C3-C4 -180°; C3-C4-C5-C6 1°, 0.000
2: O1-C2-C3-C4 0°; C3-C4-C5-C6 -179°, 0.083

O=C/C=C\c1ccc(F)cc1

1: O1-C2-C3-C4 -179°; C3-C4-C5-C6 -91°, 0.000
2: O1-C2-C3-C4 0°; C3-C4-C5-C6 0°, 0.006

CC(=O)N[C@H]1CC[C@@H](Oc2ccccc2)C1=O

1: C1-C2-N4-C5 173°; C2-N4-C5-C6 77°; C7-C8-O9-C10 -160°; C8-O9-C10-C11 168°, 0.000
2: C1-C2-N4-C5 170°; C2-N4-C5-C6 80°; C7-C8-O9-C10 -159°; C8-O9-C10-C11 -15°, 0.001
3: C1-C2-N4-C5 173°; C2-N4-C5-C6 78°; C7-C8-O9-C10 -76°; C8-O9-C10-C11 176°, 0.004
4: C1-C2-N4-C5 173°; C2-N4-C5-C6 81°; C7-C8-O9-C10 -156°; C8-O9-C10-C11 162°, 0.009